Calculated conformers of CCN[C@@]1(CN)C[C@@H]1NS(=O)(=O)[C@H]1C[C@H]2CCCO[C@H]2O1 (gas phase, atoms numbered as in the SMILES, hydrogens last, machine-learned potential, ±0.4 kJ/mol)

conformer	shape	energy above the lowest (kJ/mol)
1	C1-C2-N3-C4 171°; C2-N3-C4-C5 75°; N3-C4-C5-N6 -54°; C4-C5-N6-H30 179°; C7-C8-N9-S10 -167°; C14 on C15 axial; O21 on C20 equatorial; hydrogen bond N6-H···O11 2.14 Å; hydrogen bond N9-H···O19 2.20 Å	0.0
2	C1-C2-N3-C4 -177°; C2-N3-C4-C5 -63°; N3-C4-C5-N6 -52°; C4-C5-N6-H30 -67°; C7-C8-N9-S10 -172°; hydrogen bond N6-H···O11 2.12 Å	14.0
3	C1-C2-N3-C4 -70°; C2-N3-C4-C5 -56°; N3-C4-C5-N6 81°; C4-C5-N6-H30 68°; C7-C8-N9-S10 81°; C14 on C15 equatorial; O21 on C20 axial	21.6
4	C1-C2-N3-C4 -180°; C2-N3-C4-C5 -70°; N3-C4-C5-N6 -58°; C4-C5-N6-H30 165°; C7-C8-N9-S10 72°; C14 on C15 equatorial; O21 on C20 axial	22.8
5	C1-C2-N3-C4 -94°; C2-N3-C4-C5 94°; N3-C4-C5-N6 -56°; C4-C5-N6-H30 69°; C7-C8-N9-S10 163°; C14 on C15 axial; O21 on C20 equatorial; hydrogen bond N6-H···O21 2.09 Å	24.5